## Reaction enthalpies from bond strengths (computed, isolated molecules, 298.15 K, bond dissociation enthalpies in kcal/mol, ±0.5 kcal/mol)

CSc1cccc(CCN)c1 + hydrogen chloride, Cl -> CSc1cccc(C(Cl)CN)c1 + hydrogen, [H][H]: ΔH 13.8 kcal/mol
  broken: C-H in CSc1cccc(CCN)c1 89.7, Cl-H in hydrogen chloride, Cl 103.0
  formed: C-Cl in CSc1cccc(C(Cl)CN)c1 74.8, H-H in hydrogen, [H][H] 104.1